# Calculated reaction energies (gas phase, 298.15 K, ±2 kJ/mol)

reaction: type | reaction enthalpy (kJ/mol)
O=[N+]([O-])C1OCOO1 + ClCl -> O=[N+]([O-])C1OOC(Cl)O1 + Cl: chlorination of a saturated carbon | -132.9
O=[N+]([O-])C1OCOO1 + 3 [H][H] -> NC1OCOO1 + 2 O: reduction of the nitro group with hydrogen | -490.3
OB(O)C1OCOO1 + ClCl -> OB(O)C1(Cl)OCOO1 + Cl: chlorination of a saturated carbon | -136.8
OB(O)C1OCOO1 + ClCl -> OB(O)C1OOC(Cl)O1 + Cl: chlorination of a saturated carbon | -139.7
OC1OCOO1 + ClCl -> OC1(Cl)OCOO1 + Cl: chlorination of a saturated carbon | -113.4
OC1OCOO1 -> O=C1OCOO1 + [H][H]: loss of hydrogen from the alcohol | 28.2